**Calculated reaction thermochemistry (gas phase, 298.15 K, ±0.5 kcal/mol)**

reaction: ΔH (kcal/mol), ΔG (kcal/mol)
CS(=O)CCCC(=O)O + chlorine (ClCl) = CS(=O)C(Cl)CCC(=O)O + hydrogen chloride (Cl): -26.4, -27.4
CS(=O)CCCC(=O)O + methane (C) = CCCC(=O)O + dimethyl sulfoxide (CS(C)=O): 5.1, 1.4
CS(=O)CCCC(=O)O + methanol (CO) = COC(=O)CCCS(C)=O + water (O): -3.7, -3.6
CS(=O)CCCC(=O)O + methane (C) = propionic acid (CCC(=O)O) + CCS(C)=O: 4.1, 0.1
CS(=O)CCCN + methane (C) = CCCS(C)=O + methylamine (CN): 5.9, 3.0
CS(=O)CCCN + methane (C) = CCCN + dimethyl sulfoxide (CS(C)=O): 4.8, 2.0
CS(=O)CCCN + chlorine (ClCl) = NCCCS(=O)CCl + hydrogen chloride (Cl): -24.3, -24.8
CS(=O)CCCN + chlorine (ClCl) = CS(=O)CC(Cl)CN + hydrogen chloride (Cl): -31.0, -30.2
CS(=O)CCCO = C=CCS(C)=O + water (O): 12.1, -0.5
CS(=O)CCCO + chlorine (ClCl) = CS(=O)CC(Cl)CO + hydrogen chloride (Cl): -29.9, -29.3
CS(=O)CCCO + chlorine (ClCl) = CS(=O)CCC(O)Cl + hydrogen chloride (Cl): -34.7, -34.5
CS(=O)CCCO + methane (C) = ethanol (CCO) + CCS(C)=O: 6.2, 2.5
CS(=O)CCF + chlorine (ClCl) = CS(=O)CC(F)Cl + hydrogen chloride (Cl): -29.9, -29.5
CS(=O)CCF + methane (C) = CCF + dimethyl sulfoxide (CS(C)=O): 1.6, -0.5
CS(=O)CCF + chlorine (ClCl) = O=S(CCl)CCF + hydrogen chloride (Cl): -24.5, -24.2
CS(=O)CCF + methane (C) = CCS(C)=O + fluoromethane (CF): 4.5, 3.2
CS(=O)CCO + chlorine (ClCl) = O=S(CCl)CCO + hydrogen chloride (Cl): -24.5, -23.9
CS(=O)CCO + methane (C) = ethanol (CCO) + dimethyl sulfoxide (CS(C)=O): 5.4, 2.8
CS(=O)CCO + chlorine (ClCl) = CS(=O)C(Cl)CO + hydrogen chloride (Cl): -28.3, -27.7
CS(=O)CCO + methane (C) = CCS(C)=O + methanol (CO): 7.6, 5.0
CS(=O)CCS + chlorine (ClCl) = O=S(CCl)CCS + hydrogen chloride (Cl): -24.6, -24.1
CS(=O)CCS + methane (C) = CCS(C)=O + methanethiol (CS): 3.1, 1.0
CS(=O)CCS + methane (C) = CCS + dimethyl sulfoxide (CS(C)=O): 3.1, 1.0
CS(=O)CCS + chlorine (ClCl) = CS(=O)C(Cl)CS + hydrogen chloride (Cl): -28.5, -27.9
CSCCC(=O)O = CCSC + carbon dioxide (O=C=O): -7.0, -17.4
CSCCC(=O)O + methane (C) = acetic acid (CC(=O)O) + CCSC: 2.1, -0.3
CSCCC(=O)O + methane (C) = CCCSC + formic acid (O=CO): 9.4, 7.5
CSCCC(=O)O + chlorine (ClCl) = O=C(O)CCSCCl + hydrogen chloride (Cl): -27.9, -26.6
CSCCC(=O)OO + hydrogen peroxide (OO) = CS(=O)CCC(=O)OO + water (O): -52.3, -51.0
CSCCC(=O)OO + methane (C) = CCC(=O)OO + dimethyl sulfide (CSC): 2.4, 0.2
CSCCC(=O)OO + methane (C) = peracetic acid (CC(=O)OO) + CCSC: 1.9, -1.3
CSCCC(=O)OO + hydrogen ([H][H]) = CSCCC(=O)O + water (O): -78.3, -81.5
CSCCC(C)=O + hydrogen ([H][H]) = CSCCC(C)O: -15.1, -4.7
CSCCC(C)=O + hydrogen peroxide (OO) = CC(=O)CCS(C)=O + water (O): -53.6, -51.2
CSCCC(C)=O + methane (C) = acetaldehyde (CC=O) + CCCSC: 9.6, 8.2
CSCCC(C)=O + hydrogen cyanide (C#N) = CSCCC(C)(O)C#N: -12.9, 0.2
CSCCC(N)=O + chlorine (ClCl) = NC(=O)CCSCCl + hydrogen chloride (Cl): -28.2, -27.3
CSCCC(N)=O + hydrogen peroxide (OO) = CS(=O)CCC(N)=O + water (O): -54.4, -52.1
CSCCC(N)=O + water (O) = CSCCC(=O)O + ammonia (N): 1.0, 0.6
CSCCC(N)=O + methane (C) = CCCSC + formamide (NC=O): 8.8, 5.9
CSCCCC#N + hydrogen peroxide (OO) = CS(=O)CCCC#N + water (O): -52.6, -50.9
CSCCCC#N + chlorine (ClCl) = CSC(Cl)CCC#N + hydrogen chloride (Cl): -29.8, -29.1
CSCCCC#N + chlorine (ClCl) = CSCC(Cl)CC#N + hydrogen chloride (Cl): -28.5, -27.8
CSCCCC#N + methane (C) = CCCC#N + dimethyl sulfide (CSC): 3.3, 1.6
CSCCCCl + water (O) = CSCCCO + hydrogen chloride (Cl): 5.4, 6.5
CSCCCCl + chlorine (ClCl) = CSC(Cl)CCCl + hydrogen chloride (Cl): -30.1, -29.5
CSCCCCl + methane (C) = CCCSC + chloromethane (CCl): 5.2, 3.5
CSCCCCl + chlorine (ClCl) = CSCCC(Cl)Cl + hydrogen chloride (Cl): -27.5, -26.8